Torsional energies, calculated (isolated molecules, the rest relaxed at each angle, atoms numbered as in the SMILES, hydrogens last, ±0.004 eV)

CS(=O)(=O)Cc1ccccc1:

| C1-S2-C5-C6 angle (degrees) | energy (eV) |
| --- | --- |
| 0 | 0.137 |
| 30 | 0.053 |
| 60 | 0.000 |
| 90 | 0.094 |
| 120 | 0.201 |
| 150 | 0.130 |
| 180 | 0.058 |
| 210 | 0.130 |
| 240 | 0.201 |
| 270 | 0.094 |
| 300 | 0.000 |
| 330 | 0.053 |

CC(=O)N1C=CNC=C1:

| C1-C2-N4-C5 angle (degrees) | energy (eV) |
| --- | --- |
| 0 | 0.047 |
| 30 | 0.049 |
| 60 | 0.270 |
| 90 | 0.600 |
| 120 | 0.404 |
| 150 | 0.100 |
| 180 | 0.047 |
| 210 | 0.100 |
| 240 | 0.404 |
| 270 | 0.600 |
| 300 | 0.270 |
| 330 | 0.049 |